Reaction enthalpies from bond strengths (calculated, isolated molecules, 298.15 K, bond dissociation enthalpies in kJ/mol, ±1.8 kJ/mol):

C[N+](C)([O-])CC[N+](=O)[O-] + N (ammonia) → C[N+](C)([O-])CCN + O=[NH+][O-]; broken C-N in C[N+](C)([O-])CC[N+](=O)[O-] 257.5, N-H in N (ammonia) 448.6; formed C-N in C[N+](C)([O-])CCN 364.1, N-H in O=[NH+][O-] 294.5; ΔH 706.1 - 658.6 = 47.5 kJ/mol

C#C (acetylene) + OO (hydrogen peroxide) → O (water) + C#CO (hydroxyacetylene); broken H-C in C#C (acetylene) 557.2, O-O in OO (hydrogen peroxide) 209.5; formed H-O in O (water) 496.4, C-O in C#CO (hydroxyacetylene) 512.3; ΔH 766.7 - 1008.7 = -242.0 kJ/mol